# Conformers, computed (isolated molecules, atoms numbered as in the SMILES, hydrogens last, ±0.1 kcal/mol)

## CC/C(=N\O)c1c(OCCP(C)C)ccc(OC)c1F

conformer: shape | ΔE (kcal/mol)
1: C1-C2-C3-N4 89°; C3-N4-O5-H26 179°; C2-C3-C6-C7 -68°; C6-C7-O8-C9 178°; C7-O8-C9-C10 -175° | 0.00
2: C1-C2-C3-N4 94°; C3-N4-O5-H26 178°; C2-C3-C6-C7 104°; C6-C7-O8-C9 -176°; C7-O8-C9-C10 178° | 0.16
3: C1-C2-C3-N4 85°; C3-N4-O5-H26 180°; C2-C3-C6-C7 -69°; C6-C7-O8-C9 -172°; C7-O8-C9-C10 76° | 0.38
4: C1-C2-C3-N4 -92°; C3-N4-O5-H26 -178°; C2-C3-C6-C7 -102°; C6-C7-O8-C9 174°; C7-O8-C9-C10 -77° | 1.04

## CSc1c(NN)cc2nnncc2c1F

1: C1-S2-C3-C4 101°; C3-C4-N5-N6 166°; C4-N5-N6-H20 -43° | 0.00
2: C1-S2-C3-C4 77°; C3-C4-N5-N6 166°; C4-N5-N6-H20 -96° | 0.56
3: C1-S2-C3-C4 123°; C3-C4-N5-N6 -167°; C4-N5-N6-H20 100° | 0.65